Geometry (calculated, gas phase, Å, at the energy minimum)

**CC[C@@]1(C)OCCCC[C@]1(C(=O)Oc1nccnn1)S(N)(=O)=O, C13H20N4O5S**

43
CC[C@@]1(C)OCCCC[C@]1(C(=O)Oc1nccnn1)S(N)(=O)=O C13H20N4O5S
C -2.168 1.359 2.195
C -1.393 0.523 1.186
C -0.186 1.247 0.563
C -0.652 2.517 -0.141
O 0.606 1.558 1.689
C 1.837 2.255 1.514
C 2.970 1.280 1.743
C 3.040 0.189 0.682
C 1.723 -0.535 0.383
C 0.597 0.212 -0.388
C -0.390 -0.830 -0.927
O -1.101 -0.716 -1.887
O -0.403 -1.958 -0.165
C -1.342 -2.887 -0.542
N -0.921 -3.849 -1.349
C -1.857 -4.739 -1.642
C -3.142 -4.619 -1.116
N -3.471 -3.623 -0.302
N -2.537 -2.721 -0.002
S 1.382 0.879 -1.912
N 0.169 1.461 -2.834
O 1.993 -0.270 -2.507
O 2.178 2.029 -1.607
H -2.681 2.196 1.725
H -1.507 1.747 2.967
H -2.925 0.737 2.670
H -2.073 0.200 0.396
H -1.027 -0.376 1.682
H 0.160 3.047 -0.629
H -1.406 2.287 -0.891
H -1.084 3.170 0.613
H 1.855 3.049 2.262
H 1.902 2.709 0.528
H 2.823 0.831 2.728
H 3.917 1.823 1.772
H 3.467 0.590 -0.235
H 3.732 -0.582 1.025
H 1.963 -1.423 -0.197
H 1.274 -0.869 1.319
H -1.583 -5.556 -2.296
H -3.924 -5.329 -1.338
H -0.322 0.748 -3.352
H 0.509 2.239 -3.381

Rotational constants (GHz): 0.415, 0.184, 0.162

**CC[C@@]1(C)S[C@@H](/C=C/c2nnsn2)[C@@](OC(C)=O)(C(C)=O)S1, C13H17N3O3S3**

39
CC[C@@]1(C)S[C@@H](/C=C/c2nnsn2)[C@@](OC(C)=O)(C(C)=O)S1 C13H17N3O3S3
C 2.673 2.140 2.047
C 1.316 2.023 1.366
C 1.328 1.179 0.084
C 2.312 1.727 -0.946
S 1.779 -0.571 0.430
C 0.223 -1.363 -0.032
C -0.729 -1.629 1.100
C -0.569 -1.233 2.364
C -1.549 -1.515 3.404
N -1.295 -1.110 4.693
N -2.259 -1.426 5.493
S -3.437 -2.205 4.629
N -2.701 -2.137 3.198
C -0.423 -0.505 -1.138
O 0.382 -0.720 -2.301
C -0.118 -0.222 -3.456
C 0.824 -0.468 -4.591
O -1.182 0.334 -3.522
C -1.862 -1.028 -1.414
C -3.039 -0.213 -0.979
O -1.954 -2.123 -1.914
S -0.374 1.207 -0.577
H 3.083 1.154 2.270
H 2.572 2.679 2.987
H 3.391 2.678 1.431
H 0.588 1.591 2.052
H 0.952 3.021 1.102
H 2.229 1.172 -1.877
H 2.104 2.780 -1.137
H 3.336 1.632 -0.583
H 0.481 -2.315 -0.504
H -1.610 -2.210 0.845
H 0.309 -0.686 2.675
H 0.426 -0.016 -5.492
H 1.802 -0.053 -4.357
H 0.944 -1.541 -4.731
H -3.949 -0.747 -1.234
H -2.991 -0.036 0.096
H -3.014 0.755 -1.479

Rotational constants (GHz): 0.356, 0.150, 0.119

**CC[C@@]1(C)S[C@@H](/C=C\c2nnsn2)[C@@](OC(C)=O)(C(C)=O)S1, C13H17N3O3S3**

39
CC[C@@]1(C)S[C@@H](/C=C\c2nnsn2)[C@@](OC(C)=O)(C(C)=O)S1 C13H17N3O3S3
C 1.471 3.497 0.796
C -0.038 3.534 0.626
C -0.728 2.200 0.303
C -2.226 2.438 0.126
S -0.075 1.473 -1.255
C 0.492 -0.132 -0.614
C 1.957 -0.087 -0.324
C 2.926 -0.755 -0.965
C 2.792 -1.700 -2.066
N 3.952 -2.173 -2.645
N 3.710 -3.001 -3.603
S 2.071 -3.177 -3.763
N 1.660 -2.167 -2.572
C -0.338 -0.454 0.641
O -1.620 -0.852 0.129
C -2.518 -1.322 1.031
C -3.857 -1.511 0.391
O -2.238 -1.552 2.176
C 0.346 -1.602 1.420
C 0.218 -2.978 0.821
O 1.010 -1.368 2.397
S -0.404 1.025 1.660
H 1.847 4.502 0.984
H 1.953 3.117 -0.104
H 1.760 2.866 1.634
H -0.302 4.227 -0.177
H -0.506 3.927 1.534
H -2.644 2.867 1.037
H -2.739 1.507 -0.099
H -2.396 3.133 -0.698
H 0.260 -0.868 -1.378
H 2.247 0.575 0.483
H 3.953 -0.594 -0.668
H -3.758 -2.122 -0.503
H -4.531 -1.978 1.100
H -4.250 -0.542 0.087
H 0.273 -2.946 -0.267
H 1.012 -3.599 1.223
H -0.743 -3.405 1.104

Rotational constants (GHz): 0.333, 0.165, 0.139

**CC[C@@]1(C)S[C@@H](/C=C\c2nnsn2)[C@](OC(C)=O)(C(C)=O)S1, C13H17N3O3S3**

39
CC[C@@]1(C)S[C@@H](/C=C\c2nnsn2)[C@](OC(C)=O)(C(C)=O)S1 C13H17N3O3S3
C 3.718 1.910 1.668
C 3.031 1.864 0.310
C 1.532 1.553 0.377
C 0.769 2.592 1.195
S 0.913 1.471 -1.324
C -0.496 0.426 -0.887
C -1.184 -0.027 -2.135
C -2.501 -0.056 -2.373
C -3.588 0.309 -1.474
N -3.399 0.741 -0.182
N -4.518 0.984 0.416
S -5.761 0.675 -0.631
N -4.848 0.221 -1.878
C 0.038 -0.757 -0.047
O 0.589 -1.697 -0.962
C 1.018 -2.850 -0.399
C 1.526 -3.795 -1.440
O 0.983 -3.047 0.788
C -1.188 -1.394 0.662
C -1.586 -0.877 2.011
O -1.809 -2.243 0.071
S 1.301 -0.129 1.093
H 3.600 0.966 2.201
H 3.324 2.708 2.295
H 4.785 2.086 1.539
H 3.145 2.829 -0.192
H 3.503 1.110 -0.321
H 0.985 3.591 0.815
H 1.059 2.539 2.244
H -0.305 2.426 1.137
H -1.177 0.991 -0.257
H -0.529 -0.379 -2.921
H -2.844 -0.414 -3.334
H 2.321 -3.320 -2.010
H 1.890 -4.696 -0.960
H 0.717 -4.035 -2.127
H -0.888 -1.268 2.751
H -2.594 -1.217 2.230
H -1.533 0.209 2.053

Rotational constants (GHz): 0.351, 0.165, 0.140

**CC[C@@]1(C)S[C@@H](CCl)[C@@H]1S, C7H13ClS2**

23
CC[C@@]1(C)S[C@@H](CCl)[C@@H]1S C7H13ClS2
C -0.588 -2.596 -1.295
C 0.387 -1.448 -1.074
C -0.226 -0.239 -0.392
C -1.369 0.370 -1.184
S -0.738 -0.526 1.375
C 0.129 1.090 1.450
C 1.052 1.310 2.614
Cl 0.130 1.476 4.132
C 0.808 0.795 0.111
S 1.294 2.187 -0.930
H -1.046 -2.899 -0.352
H -1.383 -2.325 -1.987
H -0.072 -3.461 -1.707
H 0.801 -1.115 -2.031
H 1.222 -1.797 -0.464
H -1.029 0.655 -2.181
H -2.183 -0.345 -1.282
H -1.770 1.252 -0.685
H -0.593 1.904 1.376
H 1.726 0.467 2.741
H 1.622 2.227 2.481
H 1.744 0.267 0.304
H 0.082 2.748 -1.019

Rotational constants (GHz): 1.118, 0.553, 0.416

**CC[C@@]1(C)S[C@@H](CCl)[C@H]1S, C7H13ClS2**

23
CC[C@@]1(C)S[C@@H](CCl)[C@H]1S C7H13ClS2
C -1.098 -2.322 -0.807
C -0.723 -1.246 0.202
C 0.538 -0.471 -0.173
C 1.760 -1.366 -0.236
S 0.276 0.544 -1.703
C 0.232 1.837 -0.402
C -1.157 2.395 -0.203
Cl -1.100 3.837 0.860
C 0.776 0.831 0.638
S 0.059 0.785 2.304
H -2.057 -2.766 -0.547
H -1.188 -1.895 -1.807
H -0.361 -3.122 -0.840
H -0.562 -1.700 1.185
H -1.554 -0.548 0.309
H 1.641 -2.148 -0.984
H 2.645 -0.788 -0.491
H 1.915 -1.842 0.735
H 0.922 2.651 -0.609
H -1.575 2.724 -1.149
H -1.823 1.680 0.269
H 1.849 0.982 0.738
H 0.581 1.946 2.712

Rotational constants (GHz): 1.262, 0.571, 0.491